Reaction enthalpies from bond strengths (computed, isolated molecules, 298.15 K, bond dissociation enthalpies in kJ/mol, from a machine-learned potential, ±2 kJ/mol)

CCCNC(=O)CCCO + OO (hydrogen peroxide) → OCCO (ethylene glycol) + CCCNC(=O)CO
Broken: C-C in CCCNC(=O)CCCO 372, O-O in OO (hydrogen peroxide) 210
Formed: C-O in OCCO (ethylene glycol) 400, C-O in CCCNC(=O)CO 386
ΔH = 582 - 786 = -204 kJ/mol